**Computed vibrations (gas phase, harmonic)**

C/N=C(/COC)SC, C5H11NOS

Vibrational wavenumbers, cm⁻¹: 59, 90, 95, 139, 158, 184, 216, 241, 278, 293, 413, 442, 520, 588, 688, 741, 939, 972, 983, 996, 1077, 1097, 1118, 1158, 1188, 1210, 1227, 1313, 1356, 1384, 1433, 1478, 1478, 1490, 1495, 1500, 1505, 1509, 1514, 1665, 3005, 3011, 3035, 3060, 3066, 3075, 3109, 3137, 3146, 3149, 3174
Zero-point energy: 4.352 eV
Entropy at 298.15 K (vibrations below 60 cm^-1 counted as 60): 419.2 J/(mol K)
Rotational constants (GHz): 1.923, 1.509, 0.994

C/N=C(\COC)SC, C5H11NOS

Vibrational wavenumbers, cm⁻¹: 54, 80, 125, 129, 149, 189, 201, 247, 249, 342, 354, 422, 465, 567, 746, 814, 935, 952, 981, 982, 1063, 1094, 1127, 1160, 1178, 1189, 1233, 1317, 1355, 1398, 1441, 1461, 1477, 1478, 1482, 1494, 1500, 1515, 1517, 1683, 3002, 3006, 3030, 3060, 3066, 3094, 3100, 3124, 3148, 3160, 3162
Zero-point energy: 4.345 eV
Entropy at 298.15 K (vibrations below 60 cm^-1 counted as 60): 420.7 J/(mol K)
Rotational constants (GHz): 2.408, 1.213, 0.944

CC(C)O[C@@H](c1ccnnc1)[C@@H]1C[C@H](Cl)CN1, C12H18ClN3O

Vibrational wavenumbers, cm⁻¹: 30, 38, 42, 62, 68, 96, 112, 190, 202, 213, 235, 237, 254, 266, 330, 361, 381, 385, 416, 446, 462, 474, 519, 608, 661, 672, 699, 774, 787, 817, 838, 855, 868, 886, 928, 934, 949, 958, 968, 974, 993, 1004, 1018, 1058, 1072, 1104, 1111, 1114, 1133, 1136, 1157, 1170, 1178, 1206, 1214, 1233, 1249, 1276, 1284, 1306, 1315, 1330, 1345, 1357, 1375, 1375, 1381, 1394, 1412, 1420, 1425, 1464, 1482, 1489, 1491, 1495, 1504, 1513, 1515, 1595, 1630, 3006, 3013, 3040, 3045, 3047, 3064, 3079, 3090, 3119, 3121, 3127, 3128, 3133, 3145, 3189, 3196, 3210, 3555
Zero-point energy: 8.036 eV
Entropy at 298.15 K (vibrations below 60 cm^-1 counted as 60): 548.3 J/(mol K)
Rotational constants (GHz): 0.509, 0.310, 0.248

CC(C)O[C@@H](c1ccnnc1)[C@H]1C[C@@H](Cl)CN1, C12H18ClN3O

Vibrational wavenumbers, cm⁻¹: 28, 35, 39, 46, 64, 72, 117, 190, 208, 214, 222, 246, 259, 295, 337, 349, 375, 380, 399, 441, 486, 523, 593, 645, 664, 684, 703, 744, 772, 832, 854, 873, 884, 886, 933, 938, 944, 954, 958, 986, 1002, 1006, 1010, 1025, 1068, 1083, 1106, 1112, 1124, 1156, 1166, 1175, 1178, 1201, 1212, 1223, 1248, 1269, 1292, 1313, 1317, 1322, 1337, 1350, 1367, 1374, 1384, 1390, 1412, 1423, 1428, 1479, 1483, 1486, 1488, 1492, 1497, 1504, 1514, 1599, 1633, 3004, 3014, 3034, 3038, 3039, 3046, 3073, 3120, 3122, 3128, 3129, 3131, 3137, 3138, 3166, 3189, 3210, 3477
Zero-point energy: 8.035 eV
Entropy at 298.15 K (vibrations below 60 cm^-1 counted as 60): 549.0 J/(mol K)
Rotational constants (GHz): 0.558, 0.294, 0.244

CC(C)O[C@@H](c1ccnnc1)[C@H]1C[C@H](Cl)CN1, C12H18ClN3O

Vibrational wavenumbers, cm⁻¹: 20, 33, 42, 52, 60, 66, 91, 164, 203, 212, 217, 237, 254, 278, 341, 350, 377, 384, 403, 441, 489, 516, 580, 632, 654, 684, 712, 733, 774, 842, 866, 870, 880, 893, 928, 934, 940, 951, 955, 973, 1000, 1008, 1012, 1039, 1069, 1084, 1099, 1109, 1136, 1154, 1162, 1174, 1176, 1201, 1211, 1233, 1254, 1270, 1288, 1312, 1314, 1320, 1347, 1354, 1368, 1374, 1388, 1394, 1412, 1424, 1429, 1476, 1484, 1488, 1491, 1492, 1504, 1506, 1514, 1599, 1633, 3008, 3019, 3034, 3039, 3045, 3056, 3071, 3118, 3119, 3123, 3126, 3131, 3131, 3136, 3167, 3189, 3208, 3501
Zero-point energy: 8.031 eV
Entropy at 298.15 K (vibrations below 60 cm^-1 counted as 60): 555.7 J/(mol K)
Rotational constants (GHz): 0.471, 0.311, 0.215

C[C@@]1(CCc2nc[nH]n2)CC[C@@H](Cl)N(C(F)(F)F)[C@@H](O)C1, C12H18ClF3N4O

Vibrational wavenumbers, cm⁻¹: 21, 41, 47, 53, 68, 75, 111, 138, 152, 202, 210, 228, 238, 278, 290, 296, 300, 333, 364, 375, 390, 400, 420, 454, 457, 486, 508, 530, 538, 554, 556, 605, 641, 674, 679, 710, 717, 732, 761, 780, 870, 873, 882, 917, 935, 951, 983, 994, 995, 1000, 1013, 1026, 1047, 1065, 1086, 1101, 1122, 1147, 1160, 1176, 1184, 1194, 1213, 1224, 1227, 1258, 1264, 1278, 1284, 1305, 1311, 1330, 1338, 1356, 1367, 1381, 1390, 1395, 1398, 1416, 1421, 1465, 1471, 1482, 1487, 1490, 1495, 1497, 1505, 1508, 1515, 1525, 1553, 3022, 3024, 3040, 3049, 3057, 3067, 3069, 3086, 3096, 3108, 3112, 3116, 3120, 3151, 3160, 3272, 3673, 3784
Zero-point energy: 8.572 eV
Entropy at 298.15 K (vibrations below 60 cm^-1 counted as 60): 597.1 J/(mol K)
Rotational constants (GHz): 0.424, 0.219, 0.189